**Conformers, calculated (gas phase, atoms numbered as in the SMILES, hydrogens last, from a machine-learned potential, ±0.1 kcal/mol)**

**CS[C@](C)(c1ccccc1)c1cnoc1**

conformer,shape,ΔE (kcal/mol)
1,C1-S2-C3-C4 -63°; S2-C3-C5-C6 -133°; S2-C3-C11-C12 53°,0.00
2,C1-S2-C3-C4 -173°; S2-C3-C5-C6 -173°; S2-C3-C11-C12 -68°,0.18
3,C1-S2-C3-C4 173°; S2-C3-C5-C6 -100°; S2-C3-C11-C12 175°,0.19
4,C1-S2-C3-C4 68°; S2-C3-C5-C6 -53°; S2-C3-C11-C12 -55°,0.20
5,C1-S2-C3-C4 67°; S2-C3-C5-C6 118°; S2-C3-C11-C12 158°,0.56

**CSC[P@H]C(F)(F)F**

conformer,shape,ΔE (kcal/mol)
1,C1-S2-C3-P4 76°; S2-C3-P4-C5 171°; C3-P4-C5-F6 -47°,0.00
2,C1-S2-C3-P4 -83°; S2-C3-P4-C5 159°; C3-P4-C5-F6 70°,0.44
3,C1-S2-C3-P4 -73°; S2-C3-P4-C5 -87°; C3-P4-C5-F6 -45°,1.02
4,C1-S2-C3-P4 175°; S2-C3-P4-C5 167°; C3-P4-C5-F6 -172°,1.36
5,C1-S2-C3-P4 179°; S2-C3-P4-C5 -86°; C3-P4-C5-F6 80°,1.97

**C1CC[C@H]2SC[C@@H]3OCOC[C@H]3[C@H]2C1**

conformer,shape,ΔE (kcal/mol)
1,differs in other angles,0.00
2,differs in other angles,6.08
3,differs in other angles,7.79

**COc1ccc(-c2cc([N+](=O)[O-])n[nH]2)cc1**

conformer,shape,ΔE (kcal/mol)
1,C1-O2-C3-C4 -1°; C5-C6-C7-C8 30°; C8-C9-N10-O11 180°,0.00
2,C1-O2-C3-C4 179°; C5-C6-C7-C8 -31°; C8-C9-N10-O11 1°,0.05
3,C1-O2-C3-C4 179°; C5-C6-C7-C8 -88°; C8-C9-N10-O11 0°,1.96

**CC[C@H](C=O)/C=C/[S@](C)=O**

conformer,shape,ΔE (kcal/mol)
1,C1-C2-C3-C4 -173°; C2-C3-C4-O5 -2°; C2-C3-C6-C7 -132°; C6-C7-S8-C9 118°,0.00
2,C1-C2-C3-C4 -63°; C2-C3-C4-O5 118°; C2-C3-C6-C7 -123°; C6-C7-S8-C9 118°,0.01
3,C1-C2-C3-C4 -172°; C2-C3-C4-O5 -124°; C2-C3-C6-C7 -122°; C6-C7-S8-C9 112°,0.43
4,C1-C2-C3-C4 63°; C2-C3-C4-O5 16°; C2-C3-C6-C7 -14°; C6-C7-S8-C9 119°,1.24
5,C1-C2-C3-C4 63°; C2-C3-C4-O5 91°; C2-C3-C6-C7 -114°; C6-C7-S8-C9 118°,1.42

**CC[C@H](C=O)/C=C/[S@@](C)=O**

conformer,shape,ΔE (kcal/mol)
1,C1-C2-C3-C4 -174°; C2-C3-C4-O5 -2°; C2-C3-C6-C7 -130°; C6-C7-S8-C9 -118°,0.00
2,C1-C2-C3-C4 -69°; C2-C3-C4-O5 -10°; C2-C3-C6-C7 9°; C6-C7-S8-C9 -117°,0.18
3,C1-C2-C3-C4 -70°; C2-C3-C4-O5 -11°; C2-C3-C6-C7 -132°; C6-C7-S8-C9 -118°,0.30
4,C1-C2-C3-C4 -65°; C2-C3-C4-O5 126°; C2-C3-C6-C7 10°; C6-C7-S8-C9 -119°,0.62
5,C1-C2-C3-C4 71°; C2-C3-C4-O5 9°; C2-C3-C6-C7 -121°; C6-C7-S8-C9 -118°,0.87